Calculated enthalpies of isomers (gas phase, 298.15 K, machine-learned potential, ±0.013 eV)

C7H17NSi

{"isomer": "C[Si](C)(C)N1CCCC1", "enthalpy_above_the_lowest_of_these_ev": 0.000}
{"isomer": "C[C@H]([C@@H]1CN1)[Si](C)(C)C", "enthalpy_above_the_lowest_of_these_ev": 1.439}

C10H16O

{"isomer": "C=C[C@H](CC)O/C=C/C(=C)C", "enthalpy_above_the_lowest_of_these_ev": 0.000}
{"isomer": "C=C[C@H](CC)O/C=C\\C(=C)C", "enthalpy_above_the_lowest_of_these_ev": 0.046}